Geometry and vibrations (calculated, isolated molecules, Å, at the energy minimum)

**c1ccc2c(c1)C[C@H]1CNC[C@H](CCc3ccnnn3)[C@H]21, C17H20N4**

41
c1ccc2c(c1)C[C@H]1CNC[C@H](CCc3ccnnn3)[C@H]21
H 0.219 -2.496 -3.400
C -2.463 0.771 -3.669
H 0.454 3.649 4.787
H 1.404 -1.188 -3.500
H -1.601 -0.840 -4.811
H -1.383 1.857 -0.632
H -3.237 0.973 -4.396
H 2.968 -2.551 0.876
H -0.464 -1.818 1.111
C -1.414 1.278 -1.546
C -0.509 -0.735 1.215
C -2.401 1.525 -2.501
H 0.032 -2.245 -0.999
C -0.627 -0.405 2.704
C 0.082 1.695 3.942
H 2.978 -1.640 -1.419
C 0.678 -0.207 -0.973
C 0.832 -1.654 -1.455
C -1.541 -0.250 -3.905
C -0.097 3.057 4.070
C -0.566 -0.504 -2.955
C 2.151 -2.212 -0.968
H -1.539 -0.860 3.094
H -1.411 -0.389 0.711
C -0.503 0.261 -1.783
H 1.558 0.341 -1.344
N -0.960 3.736 3.310
N -1.552 1.780 2.236
N 2.138 -2.120 0.494
H 2.275 -3.259 -1.245
C 0.711 -0.104 0.547
H 0.205 -0.831 3.267
H 2.118 -0.769 2.069
H 0.786 1.149 4.553
H -3.130 2.304 -2.327
C 0.528 -1.552 -2.952
H 2.856 -0.113 0.606
H 0.752 0.956 0.820
C -0.691 1.068 2.980
C 2.036 -0.745 0.981
N -1.673 3.084 2.408

Harmonic vibrations (cm^-1): 14, 18, 42, 78, 82, 128, 160, 171, 204, 229, 254, 288, 316, 336, 364, 372, 391, 407, 436, 452, 498, 515, 524, 552, 602, 611, 655, 672, 685, 725, 754, 768, 795, 806, 813, 833, 841, 859, 890, 900, 904, 930, 960, 965, 975, 995, 999, 1001, 1008, 1023, 1042, 1047, 1052, 1089, 1092, 1103, 1120, 1135, 1150, 1159, 1169, 1174, 1176, 1191, 1198, 1222, 1236, 1242, 1257, 1258, 1274, 1307, 1312, 1318, 1328, 1335, 1338, 1353, 1362, 1386, 1390, 1398, 1420, 1426, 1432, 1481, 1484, 1489, 1491, 1495, 1505, 1510, 1511, 1581, 1616, 1628, 1658, 2933, 2937, 2947, 3009, 3020, 3040, 3042, 3065, 3067, 3078, 3088, 3092, 3117, 3171, 3175, 3188, 3190, 3202, 3206, 3546
Zero-point energy: 218.5 kcal/mol
Entropy at 298.15 K (vibrations below 60 cm^-1 counted as 60): 546.5 J/(mol K)
Rotational constants (GHz): 0.466, 0.229, 0.165

**C[C@H]([C@H]1[C@H]2CCCCC[C@@H]2CN1CN)[C@@H]1CO1, C14H26N2O**

43
C[C@H]([C@H]1[C@H]2CCCCC[C@@H]2CN1CN)[C@@H]1CO1
N 1.689 1.492 2.986
H 2.546 1.220 2.524
C -2.015 1.327 -0.817
C 2.161 -0.573 -1.548
C 1.009 0.127 -0.848
H -3.610 1.881 1.278
C 1.654 -3.010 -1.025
H 1.592 2.241 -0.762
H 2.397 1.179 0.399
C 1.439 1.384 -0.103
H -0.532 0.173 2.072
H -0.046 2.559 2.677
H 0.343 -3.667 0.530
H 2.523 0.076 -2.350
H 0.922 -1.892 -2.736
H -4.055 0.597 -1.198
H 1.941 -3.988 -1.416
H 0.259 0.386 -1.600
H -1.048 -1.554 -1.127
C 0.251 -3.142 -0.425
H 2.634 -2.255 -2.779
H -2.052 2.674 1.513
H -3.516 1.949 -2.319
H -2.471 -0.200 0.568
N 0.371 1.657 0.862
C 0.301 -0.657 0.262
H 1.367 3.176 1.835
H -2.525 1.331 2.559
C -0.533 -1.842 -0.211
H -0.351 -3.790 -1.066
C -0.462 0.451 1.014
H -1.400 2.204 -0.988
H -1.318 -2.052 0.521
H 1.074 -1.014 0.957
O -2.071 0.434 -1.940
C -2.566 1.713 1.538
C -1.909 0.737 0.563
C 1.822 -1.950 -2.116
H 2.993 -0.690 -0.845
C 0.829 2.266 2.100
H 1.229 0.645 3.292
H 2.371 -2.789 -0.230
C -3.240 1.187 -1.601

Harmonic vibrations (cm^-1): 51, 68, 76, 96, 104, 133, 139, 157, 174, 215, 223, 258, 265, 274, 301, 310, 324, 340, 348, 414, 453, 472, 494, 508, 531, 588, 636, 713, 756, 759, 796, 831, 832, 859, 886, 888, 895, 905, 920, 949, 957, 971, 978, 1039, 1044, 1054, 1069, 1074, 1081, 1092, 1104, 1111, 1118, 1130, 1148, 1155, 1163, 1178, 1189, 1198, 1206, 1216, 1239, 1258, 1274, 1280, 1286, 1298, 1306, 1317, 1328, 1334, 1343, 1351, 1370, 1375, 1381, 1385, 1395, 1398, 1402, 1403, 1412, 1420, 1427, 1457, 1488, 1492, 1494, 1495, 1501, 1508, 1515, 1516, 1522, 1534, 1661, 2953, 2969, 2990, 3002, 3017, 3021, 3024, 3032, 3032, 3045, 3047, 3049, 3056, 3059, 3067, 3071, 3074, 3095, 3104, 3109, 3110, 3114, 3139, 3199, 3509, 3599
Zero-point energy: 247.1 kcal/mol
Entropy at 298.15 K (vibrations below 60 cm^-1 counted as 60): 545.1 J/(mol K)
Rotational constants (GHz): 0.552, 0.415, 0.303

**C[C@H]([C@H]1[C@@H]2CCCCC[C@H]2CN1CN)[C@H]1CO1, C14H26N2O**

43
C[C@H]([C@H]1[C@@H]2CCCCC[C@H]2CN1CN)[C@H]1CO1
H -0.792 -1.683 -2.031
H -1.297 1.000 2.325
N 1.628 -0.702 0.186
H 1.504 -2.015 -2.946
H 2.984 -0.751 -1.373
H -2.617 -2.358 -0.569
C -1.793 3.202 0.239
C -1.907 -2.924 0.023
C 1.129 -2.622 -2.121
H -2.241 -3.215 1.011
C -1.274 3.065 1.674
H 0.894 0.049 -1.653
C 0.041 -1.885 -1.348
H 3.972 -1.792 0.550
N 4.069 -0.800 0.378
H -3.030 1.428 0.419
H 4.119 -0.349 1.281
C -1.484 1.016 -1.039
H 0.222 -2.977 0.551
C 2.930 -0.329 -0.372
H -2.039 0.279 -1.627
C 1.279 0.116 1.358
H 0.828 -0.511 2.134
H 3.023 0.762 -0.471
H -2.106 3.192 2.369
O -1.198 -3.935 -0.696
C 0.530 -0.541 -0.798
H -0.593 3.897 1.863
H 0.781 1.930 0.325
H -3.202 2.283 -1.096
H -2.491 4.041 0.220
H 1.964 -2.864 -1.464
C -0.479 -2.776 -0.253
C -2.469 1.963 -0.354
H -1.153 -0.390 0.531
C 0.258 1.144 0.883
H 0.736 -3.552 -2.528
H 0.078 1.919 2.881
H -0.970 3.486 -0.421
H 2.172 0.572 1.789
C -0.564 1.749 2.012
C -0.551 0.285 -0.089
H -0.888 1.595 -1.753

Harmonic vibrations (cm^-1): 34, 50, 60, 74, 108, 122, 145, 151, 177, 206, 245, 265, 272, 281, 289, 302, 328, 338, 362, 386, 411, 480, 490, 508, 562, 604, 628, 658, 750, 776, 784, 835, 851, 865, 891, 899, 912, 922, 932, 944, 964, 970, 987, 1033, 1040, 1042, 1061, 1074, 1084, 1096, 1114, 1115, 1122, 1137, 1157, 1158, 1168, 1177, 1186, 1192, 1214, 1227, 1248, 1262, 1271, 1275, 1287, 1292, 1302, 1309, 1319, 1334, 1340, 1360, 1364, 1372, 1375, 1385, 1395, 1396, 1398, 1405, 1412, 1415, 1426, 1460, 1488, 1490, 1494, 1500, 1504, 1505, 1511, 1513, 1521, 1533, 1671, 2952, 2962, 2994, 3002, 3008, 3011, 3018, 3019, 3024, 3025, 3032, 3034, 3050, 3056, 3064, 3071, 3073, 3079, 3100, 3107, 3109, 3124, 3136, 3193, 3506, 3592
Zero-point energy: 246.9 kcal/mol
Entropy at 298.15 K (vibrations below 60 cm^-1 counted as 60): 551.2 J/(mol K)
Rotational constants (GHz): 0.572, 0.358, 0.264